# Reaction thermochemistry (calculated, gas phase, 298.15 K, ±3 kJ/mol)

reaction	type	heat of reaction (kJ/mol)
O=C(NCCO)NCC1CC=CCC1 = C=CCNC(=O)NCCO + C=CC=C	reverse of the Diels-Alder reaction with 1,3-butadiene	168.2
CC(O)CNC(=O)NCCO = C=CCNC(=O)NCCO + O	reverse of the addition of water to the C=C bond	60.2
O=C(NCCO)NCC(Br)CBr = C=CCNC(=O)NCCO + BrBr	reverse of the addition of bromine to the C=C bond	118.7
CCCNC(=O)NCCO = C=CCNC(=O)NCCO + [H][H]	reverse of the hydrogenation of the C=C bond	128.5
C=CCNC(=O)NC=C + O = C=CCNC(=O)NCCO	reverse of the loss of water	-28.7
C=CCNC(=O)NC + CCO = C=CCNC(=O)NCCO + C	reverse of the exchange of groups with methane	-27.4
C=CCNC(=O)NCC(O)Cl + Cl = C=CCNC(=O)NCCO + ClCl	reverse of the chlorination of a saturated carbon	152.5
C=CC + CNC(=O)NCCO = C=CCNC(=O)NCCO + C	reverse of the exchange of groups with methane	-16.3
O=C(NCCc1ccccc1)NCC(Br)CBr = C=CCNC(=O)NCCc1ccccc1 + BrBr	reverse of the addition of bromine to the C=C bond	128.3
C=CCNC(=O)O + NCCc1ccccc1 = C=CCNC(=O)NCCc1ccccc1 + O	reverse of the hydrolysis of the C(=O)-N bond	-19.7
C=CC(Cl)NC(=O)NCCc1ccccc1 + Cl = C=CCNC(=O)NCCc1ccccc1 + ClCl	reverse of the chlorination of a saturated carbon	131.7
C=CCNC(=O)NCC + Cc1ccccc1 = C=CCNC(=O)NCCc1ccccc1 + C	reverse of the exchange of groups with methane	-19.1
C=CCNC(=O)NCCc1ccc(Cl)cc1 + Cl = C=CCNC(=O)NCCc1ccccc1 + ClCl	reverse of the chlorination of the aromatic ring	118.4
C=CCNC(=O)NCCc1cccc([N+](=O)[O-])c1 + O = C=CCNC(=O)NCCc1ccccc1 + O[N+](=O)[O-]	reverse of the nitration of the aromatic ring with nitric acid	132.6
CC(Cl)CNC(=O)NCCc1ccccc1 = C=CCNC(=O)NCCc1ccccc1 + Cl	reverse of the addition of hydrogen chloride to the C=C bond	80.4
O=C(NCCc1ccccc1)NCC1CC=CCC1 = C=CCNC(=O)NCCc1ccccc1 + C=CC=C	reverse of the Diels-Alder reaction with 1,3-butadiene	174.1
CC(=O)NCNC(=O)NCC(Br)CBr = C=CCNC(=O)NCNC(C)=O + BrBr	reverse of the addition of bromine to the C=C bond	120.7
CC(=O)NCNC(=O)NCC(C)Cl = C=CCNC(=O)NCNC(C)=O + Cl	reverse of the addition of hydrogen chloride to the C=C bond	84.0
CC(=O)NCNC(=O)NCC(C)Br = C=CCNC(=O)NCNC(C)=O + Br	reverse of the addition of hydrogen bromide to the C=C bond	87.4
C=CCNC(=O)NCN + CC(=O)O = C=CCNC(=O)NCNC(C)=O + O	reverse of the hydrolysis of the C(=O)-N bond	-30.4
C=CC + CNC(=O)NCNC(C)=O = C=CCNC(=O)NCNC(C)=O + C	reverse of the exchange of groups with methane	-14.9
CC(=O)NCNC(=O)NCCCBr = C=CCNC(=O)NCNC(C)=O + Br	reverse of the addition of hydrogen bromide to the C=C bond	70.8
CC(=O)NCNC(=O)NCC(C)O = C=CCNC(=O)NCNC(C)=O + O	reverse of the addition of water to the C=C bond	61.7